Electron affinities of radicals (computed, isolated molecules, 298.15 K, ±3 kJ/mol):

{"radical": "[C]#Cc1ccc2cccc(C3CC3)c2c1", "anion": "[C-]#Cc1ccc2cccc(C3CC3)c2c1", "electron_affinity_kj_per_mol": 312}
{"radical": "[O]B(O)C1CCC(Cl)(OC2CCCCN2)S1", "anion": "[O-]B(O)C1CCC(Cl)(OC2CCCCN2)S1", "electron_affinity_kj_per_mol": 316}